Geometry and vibrations of CC(=O)N1CCCC[C@H]1B(O)O, C7H14BNO3, computed (isolated molecules, Å, at the energy minimum)

26
CC(=O)N1CCCC[C@H]1B(O)O
H 0.99 -1.95 1.45
O 1.52 1.94 0.26
C -0.34 -0.01 -1.65
O -2.30 1.81 -1.12
H 2.35 2.41 0.34
N -0.76 0.36 -0.30
H -1.13 2.29 1.68
H 0.86 -3.13 -0.76
H 1.78 -1.63 -0.87
O 2.54 0.11 1.47
H 3.33 0.65 1.53
H -2.30 0.99 1.90
C -2.00 1.81 1.25
H -1.09 0.37 -2.34
C 0.78 -2.04 -0.70
C -1.71 1.33 -0.16
C -0.18 -1.52 -1.77
H -0.68 -2.10 0.88
B 1.49 0.69 0.82
H -1.15 -1.99 -1.65
C 0.29 -1.62 0.68
H 0.61 0.48 -1.87
C 0.11 -0.10 0.77
H -0.38 0.11 1.72
H 0.19 -1.76 -2.77
H -2.81 2.52 1.18

Vibrational wavenumbers, cm⁻¹: 37, 42, 86, 112, 152, 204, 218, 278, 285, 360, 380, 397, 437, 455, 462, 483, 542, 577, 596, 609, 657, 763, 796, 847, 866, 922, 928, 949, 981, 1006, 1028, 1052, 1057, 1087, 1097, 1107, 1173, 1193, 1243, 1285, 1293, 1307, 1320, 1364, 1381, 1383, 1388, 1397, 1404, 1414, 1472, 1484, 1487, 1492, 1500, 1502, 1514, 1716, 2989, 3015, 3034, 3037, 3048, 3070, 3082, 3089, 3100, 3120, 3146, 3169, 3865, 3869
Zero-point energy: 139.0 kcal/mol
Entropy at 298.15 K (vibrations below 60 cm^-1 counted as 60): 453.4 J/(mol K)
Rotational constants (GHz): 1.137, 0.852, 0.623